# Calculated effects of one substituent (isolated molecules, 298.15 K, ±0.5 kcal/mol)

## Bond dissociation enthalpy

substituent    molecule                    product                            bond dissociation enthalpy (kcal/mol)
carbamoyl      NC(=O)CC(=O)C(=O)CCCO       NC(=O)CC(=O)[C]=O + [CH2]CCO       88.1
acetyl         CC(=O)CC(=O)C(=O)CCCO       CC(=O)CC(=O)[C]=O + [CH2]CCO       85.7
H              CC(=O)C(=O)CCCO             CC(=O)[C]=O + [CH2]CCO             85.6
2-oxopropyl    CC(=O)CCC(=O)C(=O)CCCO      CC(=O)CCC(=O)[C]=O + [CH2]CCO      86.1
4-aminophenyl  Nc1ccc(CC(=O)C(=O)CCCO)cc1  Nc1ccc(CC(=O)[C]=O)cc1 + [CH2]CCO  85.8
methyl         CCC(=O)C(=O)CCCO            CCC(=O)[C]=O + [CH2]CCO            85.4
phenyl         O=C(CCCO)C(=O)Cc1ccccc1     O=[C]C(=O)Cc1ccccc1 + [CH2]CCO     86.1

## Deprotonation enthalpy

substituent      molecule                             product                                 deprotonation enthalpy (kcal/mol)
fluoro           NC(CO)C(=O)NCF                       NC(CO)C(=O)[N-]CF                       344.1
vinyl            C=CCNC(=O)C(N)CO                     C=CC[N-]C(=O)C(N)CO                     351.0
methoxy          COCNC(=O)C(N)CO                      COC[N-]C(=O)C(N)CO                      348.4
methoxycarbonyl  COC(=O)CNC(=O)C(N)CO                 COC(=O)C[N-]C(=O)C(N)CO                 345.8
cyclopropyl      NC(CO)C(=O)NCC1CC1                   NC(CO)C(=O)[N-]CC1CC1                   351.1
ethyl            CCCNC(=O)C(N)CO                      CCC[N-]C(=O)C(N)CO                      352.9
benzyl           NC(CO)C(=O)NCCc1ccccc1               NC(CO)C(=O)[N-]CCc1ccccc1               347.0
acetoxy          CC(=O)OCNC(=O)C(N)CO                 CC(=O)OC[N-]C(=O)C(N)CO                 343.3
methylthio       CSCNC(=O)C(N)CO                      CSC[N-]C(=O)C(N)CO                      347.9
formyl           NC(CO)C(=O)NCC=O                     NC(CO)C(=O)[N-]CC=O                     344.6
phenyl           NC(CO)C(=O)NCc1ccccc1                NC(CO)C(=O)[N-]Cc1ccccc1                348.6
hydroxy          NC(CO)C(=O)NCO                       NC(CO)C(=O)[N-]CO                       345.3
methylsulfonyl   CS(=O)(=O)CNC(=O)C(N)CO              CS(=O)(=O)C[N-]C(=O)C(N)CO              337.2
4-nitrophenyl    NC(CO)C(=O)NCc1ccc([N+](=O)[O-])cc1  NC(CO)C(=O)[N-]Cc1ccc([N+](=O)[O-])cc1  340.1
cyano            N#CCNC(=O)C(N)CO                     N#CC[N-]C(=O)C(N)CO                     335.3
trifluoromethyl  NC(CO)C(=O)NCC(F)(F)F                NC(CO)C(=O)[N-]CC(F)(F)F                341.7
chloro           NC(CO)C(=O)NCCl                      NC(CO)C(=O)[N-]CCl                      340.1
dimethylamino    CN(C)CNC(=O)C(N)CO                   CN(C)C[N-]C(=O)C(N)CO                   348.7
acetamido        CC(=O)NCNC(=O)C(N)CO                 CC(=O)NC[N-]C(=O)C(N)CO                 340.9
tert-butyl       CC(C)(C)CNC(=O)C(N)CO                CC(C)(C)C[N-]C(=O)C(N)CO                349.0
hydroxymethyl    NC(CO)C(=O)NCCO                      NC(CO)C(=O)[N-]CCO                      342.6
ethynyl          C#CCNC(=O)C(N)CO                     C#CC[N-]C(=O)C(N)CO                     343.9
bromo            NC(CO)C(=O)NCBr                      NC(CO)C(=O)[N-]CBr                      338.2
mercapto         NC(CO)C(=O)NCS                       NC(CO)C(=O)[N-]CS                       341.8
methyl           CCNC(=O)C(N)CO                       CC[N-]C(=O)C(N)CO                       349.9
isopropyl        CC(C)CNC(=O)C(N)CO                   CC(C)C[N-]C(=O)C(N)CO                   352.2
carboxy          NC(CO)C(=O)NCC(=O)O                  NC(CO)C(=O)[N-]CC(=O)O                  331.5
carbamoyl        NC(=O)CNC(=O)C(N)CO                  NC(=O)C[N-]C(=O)C(N)CO                  341.1
aminomethyl      NCCNC(=O)C(N)CO                      NCC[N-]C(=O)C(N)CO                      351.8
nitro            NC(CO)C(=O)NC[N+](=O)[O-]            NC(CO)C(=O)[N-]C[N+](=O)[O-]            336.1
amino            NCNC(=O)C(N)CO                       NC[N-]C(=O)C(N)CO                       347.4
H                CNC(=O)C(N)CO                        C[N-]C(=O)C(N)CO                        351.0
acetyl           CC(=O)CNC(=O)C(N)CO                  CC(=O)C[N-]C(=O)C(N)CO                  344.9

## Proton affinity

substituent      molecule                  product                        proton affinity (kcal/mol)
mercapto         NC(=O)CC(N)CS             NC(=O)CC([NH3+])CS             229.9
cyclopropyl      NC(=O)CC(N)CC1CC1         NC(=O)CC([NH3+])CC1CC1         234.5
acetyl           CC(=O)CC(N)CC(N)=O        CC(=O)CC([NH3+])CC(N)=O        234.7
methoxycarbonyl  COC(=O)CC(N)CC(N)=O       COC(=O)CC([NH3+])CC(N)=O       235.3
carbamoyl        NC(=O)CC(N)CC(N)=O        NC(=O)CC([NH3+])CC(N)=O        237.7
ethynyl          C#CCC(N)CC(N)=O           C#CCC([NH3+])CC(N)=O           231.2
cyano            N#CCC(N)CC(N)=O           N#CCC([NH3+])CC(N)=O           223.1
tert-butyl       CC(C)(C)CC(N)CC(N)=O      CC(C)(C)CC([NH3+])CC(N)=O      234.4
amino            NCC(N)CC(N)=O             NCC([NH3+])CC(N)=O             236.3
methylthio       CSCC(N)CC(N)=O            CSCC([NH3+])CC(N)=O            232.6
fluoro           NC(=O)CC(N)CF             NC(=O)CC([NH3+])CF             227.3
formyl           NC(=O)CC(N)CC=O           NC(=O)CC([NH3+])CC=O           231.4
methylsulfonyl   CS(=O)(=O)CC(N)CC(N)=O    CS(=O)(=O)CC([NH3+])CC(N)=O    230.5
hydroxy          NC(=O)CC(N)CO             NC(=O)CC([NH3+])CO             232.9
nitro            NC(=O)CC(N)C[N+](=O)[O-]  NC(=O)CC([NH3+])C[N+](=O)[O-]  224.3
H                CC(N)CC(N)=O              CC([NH3+])CC(N)=O              231.1
acetoxy          CC(=O)OCC(N)CC(N)=O       CC(=O)OCC([NH3+])CC(N)=O       234.9
phenyl           NC(=O)CC(N)Cc1ccccc1      NC(=O)CC([NH3+])Cc1ccccc1      234.5
hydroxymethyl    NC(=O)CC(N)CCO            NC(=O)CC([NH3+])CCO            237.5
methyl           CCC(N)CC(N)=O             CCC([NH3+])CC(N)=O             232.0
benzyl           NC(=O)CC(N)CCc1ccccc1     NC(=O)CC([NH3+])CCc1ccccc1     235.2
ethyl            CCCC(N)CC(N)=O            CCCC([NH3+])CC(N)=O            232.6
methoxy          COCC(N)CC(N)=O            COCC([NH3+])CC(N)=O            234.3
chloro           NC(=O)CC(N)CCl            NC(=O)CC([NH3+])CCl            227.8
vinyl            C=CCC(N)CC(N)=O           C=CCC([NH3+])CC(N)=O           232.9
bromo            NC(=O)CC(N)CBr            NC(=O)CC([NH3+])CBr            228.2
trifluoromethyl  NC(=O)CC(N)CC(F)(F)F      NC(=O)CC([NH3+])CC(F)(F)F      225.3
aminomethyl      NCCC(N)CC(N)=O            NCCC([NH3+])CC(N)=O            243.1
acetamido        CC(=O)NCC(N)CC(N)=O       CC(=O)NCC([NH3+])CC(N)=O       238.3
isopropyl        CC(C)CC(N)CC(N)=O         CC(C)CC([NH3+])CC(N)=O         232.6
carboxy          NC(=O)CC(N)CC(=O)O        NC(=O)CC([NH3+])CC(=O)O        232.4
dimethylamino    CN(C)CC(N)CC(N)=O         CN(C)CC([NH3+])CC(N)=O         238.7